Reaction energies (calculated, gas phase, 298.15 K, ±0.8 kcal/mol)

{"reaction": "CC#CC=COCc1ccc(Cl)cc1 + C = C=COCc1ccc(Cl)cc1 + CC#CC", "delta_h_kcal_per_mol": 5.6}
{"reaction": "CC#CC=COCc1ccc(Cl)cc1 + Br = CC#CCC(Br)OCc1ccc(Cl)cc1", "delta_h_kcal_per_mol": -16.3}
{"reaction": "CC#CC=COCc1ccccc1 + ClCl = CC#CC=COC(Cl)c1ccccc1 + Cl", "delta_h_kcal_per_mol": -30.9}
{"reaction": "CC#CC=COCc1ccccc1 + [H][H] = CC=CC=COCc1ccccc1", "delta_h_kcal_per_mol": -40.3}